Bond lengths and angles of CC[C@@H](CN)c1ccc(C)cc1, computed (isolated molecules, atoms numbered as in the SMILES, hydrogens last)

bond: length (Å)
- C1-C2: 1.522
- C2-C3: 1.530
- C3-C4: 1.526
- C4-N5: 1.460
- C3-C6: 1.511
- C6:C7: 1.393
- C7:C8: 1.392
- C8:C9: 1.392
- C9-C10: 1.503
- C9:C11: 1.395
- C11:C12: 1.389
- C12:C6: 1.397

angle: value (degrees)
- C1-C2-C3: 113.0
- C2-C3-C4: 110.7
- C2-C3-C6: 112.2
- C4-C3-C6: 110.8
- C3-C4-N5: 110.4
- C3-C6-C7: 121.0
- C3-C6-C12: 121.1
- C7-C6-C12: 117.8
- C6-C7-C8: 121.2
- C7-C8-C9: 121.0
- C8-C9-C10: 121.1
- C8-C9-C11: 117.9
- C10-C9-C11: 121.0
- C9-C11-C12: 121.1